## Computed reaction enthalpies from bond strengths (isolated molecules, 298.15 K, bond dissociation enthalpies in kJ/mol, ±2 kJ/mol)

C#CCNC(=O)CCN + water (O) → C#CCNC(=O)CCO + ammonia (N); broken C-N in C#CCNC(=O)CCN 368.4, O-H in water (O) 496.4; formed C-O in C#CCNC(=O)CCO 405.7, N-H in ammonia (N) 448.6; ΔH 864.8 - 854.3 = 10.5 kJ/mol

O=C(O)c1oc(C2CC2)cc1CO + methane (C) → COC(=O)c1oc(C2CC2)cc1CO + hydrogen ([H][H]); broken O-H in O=C(O)c1oc(C2CC2)cc1CO 465.8, C-H in methane (C) 438.0; formed O-C in COC(=O)c1oc(C2CC2)cc1CO 375.4, H-H in hydrogen ([H][H]) 435.4; ΔH 903.8 - 810.8 = 93.0 kJ/mol

CC(=N)C(C)(C)C + chlorine (ClCl) → CC(=N)C(C)(C)Cl + chloromethane (CCl); broken C-C in CC(=N)C(C)(C)C 319.4, Cl-Cl in chlorine (ClCl) 242.0; formed C-Cl in CC(=N)C(C)(C)Cl 307.4, C-Cl in chloromethane (CCl) 349.7; ΔH 561.4 - 657.1 = -95.7 kJ/mol